# Computed geometry (gas phase, Å, at the energy minimum)

22
C8H11F2N
C -1.1874 0.4243 0.7480
N 0.3312 -2.5678 -3.2878
H 1.6857 1.7800 -0.4543
H -2.1701 0.7582 0.4163
H -0.5840 2.4103 0.1201
F -1.9233 0.8389 2.9458
C 0.4568 0.0469 -1.0096
C 1.0585 1.0160 0.0033
H -0.1631 -1.4575 0.3885
C -1.3796 -0.1129 2.1406
C 1.4805 -0.9018 -1.6253
C 0.8582 -1.8411 -2.5594
H 0.0498 1.9774 1.6986
H -2.0184 -0.9947 2.1865
H 2.2505 -0.3452 -2.1596
H -0.0150 0.6217 -1.8116
H -1.3961 -1.1155 -0.8205
H 1.9745 -1.4750 -0.8388
H 1.6687 0.4561 0.7163
C -0.6295 -0.6604 -0.1968
F -0.1771 -0.4481 2.6933
C -0.1708 1.5904 0.7065

Structure: N#CC[C@@H]1CC[C@H](C(F)F)C1